## Proton affinities, calculated (isolated molecules, 298.15 K, ±2 kJ/mol)

### CC=NCC(=O)O

ion formed: atom; proton affinity (kJ/mol)
CC=[NH+]CC(=O)O: N; 926

### CC(=O)NCC(=O)C=CCC#N

CC(=[OH+])NCC(=O)C=CCC#N: O; 915
CC(=O)NCC(=O)C=CCC#[NH+]: N; 827